Bond strengths, computed (isolated molecules, 298.15 K, some bonds left out, machine-learned potential, ±2 kJ/mol)

O=C(Br)Cc1ccc(C(F)(F)F)cc1:

bond: radicals formed, bond dissociation enthalpy (kJ/mol)
C-Br: O=[C]Cc1ccc(C(F)(F)F)cc1 + [Br], 289.4
C-C: [CH2]C(=O)Br + FC(F)(F)c1cc[c]cc1, 408.8
C-C: O=C(Br)Cc1cc[c]cc1 + F[C](F)F, 461.5
C-F: O=C(Br)Cc1ccc([C](F)F)cc1 + [F], 496.8
C-H: O=C(Br)[CH]c1ccc(C(F)(F)F)cc1 + [H], 352.4
C-H: O=C(Br)Cc1[c]cc(C(F)(F)F)cc1 + [H], 475.6
C-H: O=C(Br)Cc1c[c]c(C(F)(F)F)cc1 + [H], 478.9

O=C(Br)Cc1ccc([N+](=O)[O-])cc1:

C-Br: O=[C]Cc1ccc([N+](=O)[O-])cc1 + [Br], 288.4
C-C: [CH2]C(=O)Br + O=[N+]([O-])c1cc[c]cc1, 408.6
C-H: O=C(Br)[CH]c1ccc([N+](=O)[O-])cc1 + [H], 352.4
C-H: O=C(Br)Cc1[c]cc([N+](=O)[O-])cc1 + [H], 476.0
C-H: O=C(Br)Cc1c[c]c([N+](=O)[O-])cc1 + [H], 484.9
C-N: O=C(Br)Cc1cc[c]cc1 + O=[N+][O-], 305.6

O=C(Br)Cc1cccs1:

C-Br: O=[C]Cc1cccs1 + [Br], 289.2
C-C: [CH2]C(=O)Br + [c]1cccs1, 426.5
C-H: O=C(Br)[CH]c1cccs1 + [H], 326.1
C-H: O=C(Br)Cc1[c]ccs1 + [H], 483.6
C-H: O=C(Br)Cc1c[c]cs1 + [H], 484.5
C-H: O=C(Br)Cc1cc[c]s1 + [H], 493.4